Bond lengths and angles of N#C[C@@H]1CCCNC1 (computed, gas phase, atoms numbered as in the SMILES, hydrogens last):

bond	length (Å)
N1#C2	1.157
C2-C3	1.466
C3-C4	1.535
C4-C5	1.524
C5-C6	1.526
C6-N7	1.460
N7-C8	1.449
C8-C3	1.542

angle	value (degrees)
N1-C2-C3	177.5
C2-C3-C4	110.4
C2-C3-C8	109.4
C4-C3-C8	109.7
C3-C4-C5	110.7
C4-C5-C6	110.4
C5-C6-N7	113.7
C6-N7-C8	112.1
N7-C8-C3	113.9